## Calculated bonds broken and formed (gas phase, 298.15 K, bond dissociation enthalpies in kcal/mol, from a machine-learned potential, ±0.6 kcal/mol)

Nc1cscc1Cl + OO (hydrogen peroxide) -> NO (hydroxylamine) + Oc1cscc1Cl; broken N-C in Nc1cscc1Cl 107.2, O-O in OO (hydrogen peroxide) 50.1; formed N-O in NO (hydroxylamine) 63.6, C-O in Oc1cscc1Cl 113.9; ΔH 157.3 - 177.5 = -20.2 kcal/mol

FC(F)(F)c1ccc(-c2ccccc2)s1 + S (hydrogen sulfide) -> Sc1ccc(-c2ccccc2)s1 + FC(F)F (fluoroform); broken C-C in FC(F)(F)c1ccc(-c2ccccc2)s1 113.4, S-H in S (hydrogen sulfide) 90.9; formed C-S in Sc1ccc(-c2ccccc2)s1 92.0, C-H in FC(F)F (fluoroform) 106.6; ΔH 204.3 - 198.6 = 5.7 kcal/mol

CC(=O)NCNC(=O)NCC(F)(F)F + Br (hydrogen bromide) -> CC(=O)Br + NCNC(=O)NCC(F)(F)F; broken C-N in CC(=O)NCNC(=O)NCC(F)(F)F 100.0, Br-H in Br (hydrogen bromide) 87.2; formed C-Br in CC(=O)Br 69.3, N-H in NCNC(=O)NCC(F)(F)F 102.6; ΔH 187.2 - 171.9 = 15.3 kcal/mol

NCc1cc(Cl)nc(C=O)n1 + Cl (hydrogen chloride) -> NCCl + O=Cc1nccc(Cl)n1; broken C-C in NCc1cc(Cl)nc(C=O)n1 94.6, Cl-H in Cl (hydrogen chloride) 103.0; formed C-Cl in NCCl 81.9, C-H in O=Cc1nccc(Cl)n1 107.9; ΔH 197.6 - 189.8 = 7.8 kcal/mol